Calculated isomers (isolated molecules, 298.15 K):

C10H14N2O3S (±0.3 kcal/mol):

| isomer | relative enthalpy (kcal/mol) |
| --- | --- |
| O=S(=O)(c1cnoc1)[C@H]1C[C@H]2CC[C@H]2CN1 | 0.0 |
| O=S(=O)(c1cnoc1)[C@H]1C[C@@H]2CC[C@@H]2CN1 | 0.2 |
| O=S(=O)(c1cnoc1)[C@H]1C[C@H]2CC[C@@H]2CN1 | 6.0 |
| O=S(=O)(c1cnoc1)[C@H]1C[C@@H]2CC[C@H]2CN1 | 7.6 |

C11H7F2N (±0.6 kcal/mol):

| isomer | relative enthalpy (kcal/mol) |
| --- | --- |
| N#Cc1ccc(CC#CC(F)F)cc1 | 0.0 |
| N#Cc1ccc([C@H]2C=C2C(F)F)cc1 | 14.0 |

C15H17N5O2S2 (±0.3 kcal/mol):

| isomer | relative enthalpy (kcal/mol) |
| --- | --- |
| O=C[C@H]1CCC[C@@H](S[C@H](C(=O)Nc2cnccn2)n2ccnc2)S1 | 0.0 |
| O=C[C@H]1CCC[C@H](S[C@@H](C(=O)Nc2cnccn2)n2ccnc2)S1 | 0.8 |
| O=C[C@H]1CCC[C@@H](S[C@@H](C(=O)Nc2cnccn2)n2ccnc2)S1 | 3.3 |
| O=C[C@H]1CCC[C@H](S[C@H](C(=O)Nc2cnccn2)n2ccnc2)S1 | 3.7 |

C5H5NS2 (±0.4 kcal/mol):

| isomer | relative enthalpy (kcal/mol) |
| --- | --- |
| Sc1cncc(S)c1 | 0.0 |
| C=Cc1csc(S)n1 | 8.3 |

C3H6N2O3 (±0.4 kcal/mol):

| isomer | relative enthalpy (kcal/mol) |
| --- | --- |
| N/C(CC(=O)O)=N\O | 0.0 |
| NC/C(=N/O)C(=O)O | 13.6 |
| O=[N+]([O-])N1CCCO1 | 102.3 |

C11H19BO4S2 (±0.3 kcal/mol):

| isomer | relative enthalpy (kcal/mol) |
| --- | --- |
| C=C[C@]1(S(C)(=O)=O)CC[C@H]2[C@@H](C1)SC[C@H]2B(O)O | 0.0 |
| C=C[C@]1(S(C)(=O)=O)CC[C@H]2[C@H](B(O)O)CS[C@H]2C1 | 0.3 |
| C=C[C@]1(S(C)(=O)=O)CC[C@H]2[C@H](C1)SC[C@@H]2B(O)O | 1.3 |
| C=C[C@]1(S(C)(=O)=O)CC[C@H]2[C@@H](C1)SC[C@@H]2B(O)O | 2.5 |

C6H8OS (±0.18 kcal/mol):

| isomer | relative enthalpy (kcal/mol) |
| --- | --- |
| C=CCS/C=C/C=O | 0.0 |
| C=CCS/C=C\C=O | 0.8 |

C9H7N3O (±0.2 kcal/mol):

| isomer | relative enthalpy (kcal/mol) |
| --- | --- |
| O/N=C/c1cncc2cnccc12 | 0.0 |
| O/N=C\c1cncc2cnccc12 | 3.2 |